**Vibrations, calculated (gas phase, harmonic)**

OCC[C@H]1S[C@H](Cl)C[C@@H]2CCCC[C@H]21, C11H19ClOS:

Vibrational wavenumbers, cm⁻¹: 44, 52, 65, 117, 136, 181, 203, 205, 265, 271, 291, 318, 356, 373, 402, 407, 447, 459, 501, 531, 553, 636, 656, 670, 752, 800, 843, 860, 866, 893, 911, 946, 950, 968, 1030, 1039, 1057, 1079, 1084, 1101, 1112, 1123, 1133, 1141, 1157, 1196, 1207, 1226, 1248, 1253, 1261, 1279, 1302, 1311, 1318, 1322, 1336, 1347, 1365, 1380, 1382, 1387, 1394, 1400, 1403, 1414, 1421, 1481, 1490, 1492, 1496, 1500, 1508, 1511, 2972, 3003, 3017, 3018, 3021, 3024, 3029, 3039, 3045, 3050, 3067, 3076, 3080, 3081, 3086, 3090, 3104, 3121, 3806
Zero-point energy: 761.7 kJ/mol
Entropy at 298.15 K (vibrations below 60 cm^-1 counted as 60): 493.8 J/(mol K)
Rotational constants (GHz): 0.718, 0.422, 0.297

OCC[C@H]1S[C@H](Cl)C[C@@H]2CCCC[C@@H]21, C11H19ClOS:

Vibrational wavenumbers, cm⁻¹: 38, 47, 56, 113, 133, 162, 199, 220, 235, 267, 283, 291, 326, 343, 383, 396, 435, 451, 498, 514, 568, 627, 657, 716, 748, 797, 835, 871, 881, 902, 928, 931, 950, 991, 1005, 1041, 1059, 1074, 1083, 1089, 1100, 1118, 1120, 1144, 1167, 1183, 1198, 1223, 1235, 1258, 1273, 1281, 1292, 1296, 1305, 1320, 1337, 1349, 1353, 1367, 1372, 1386, 1390, 1397, 1403, 1421, 1456, 1475, 1485, 1490, 1496, 1502, 1508, 1526, 3003, 3014, 3016, 3017, 3021, 3024, 3033, 3038, 3050, 3058, 3062, 3065, 3071, 3076, 3081, 3085, 3095, 3116, 3864
Zero-point energy: 760.6 kJ/mol
Entropy at 298.15 K (vibrations below 60 cm^-1 counted as 60): 499.3 J/(mol K)
Rotational constants (GHz): 0.601, 0.452, 0.314